## Calculated heats of reaction (isolated molecules, 298.15 K, ±3 kJ/mol)

| reaction | type | ΔH (kJ/mol) | Gibbs energy of reaction (kJ/mol) |
| --- | --- | --- | --- |
| C=CC(CC(=O)O)OC(C)=N + Cl -> CC(=N)OC(CCCl)CC(=O)O | addition of hydrogen chloride to the C=C bond | -75 | -25 |
| C=CC(CC(=O)O)OC(C)=N + ClCl -> C=CC(Cl)(CC(=O)O)OC(C)=N + Cl | chlorination of a saturated carbon | -109 | -104 |
| C=CC(CC(=O)O)OC(C)=N + [H][H] -> C=CC(CC(=O)O)OC(C)N | hydrogenation of the C=N bond | -63 | -26 |
| C=CC(CC(=O)O)OC(C)=N + BrBr -> CC(=N)OC(CC(=O)O)C(Br)CBr | addition of bromine to the C=C bond | -121 | -72 |
| C=CC(CC(=O)O)OC(C)=N + C=CC=C -> CC(=N)OC(CC(=O)O)C1CC=CCC1 | Diels-Alder reaction with 1,3-butadiene | -180 | -112 |
| C=CC(CC(=O)O)OC(C)=N + Cl -> CC(=N)OC(CC(=O)O)C(C)Cl | addition of hydrogen chloride to the C=C bond | -80 | -30 |
| C=CC(CC(=O)O)OC(C)=N + Br -> CC(=N)OC(CCBr)CC(=O)O | addition of hydrogen bromide to the C=C bond | -85 | -33 |
| C=CC(CC(=O)O)OC(C)=N + CN -> C=CC(CC(=O)NC)OC(C)=N + O | condensation of the acid with methylamine | -31 | -27 |
| C#Cc1nnns1 + [H][H] -> C=Cc1nnns1 | hydrogenation of the C#C bond to C=C | -192 | -156 |
| C#Cc1nnns1 + C -> C#C + Cc1nnns1 | exchange of groups with methane | 7 | 4 |
| COCCC=[N+]=[N-] + O -> COCCCO + N#N | exchange of diazo nitrogen for water | -247 | -241 |
| COCCC=[N+]=[N-] + ClCl -> [N-]=[N+]=CCCOCCl + Cl | chlorination of a saturated carbon | -135 | -132 |
| COCCC=[N+]=[N-] + C -> CCC=[N+]=[N-] + COC | exchange of groups with methane | 25 | 18 |
| COCCC=[N+]=[N-] + C -> C=[N+]=[N-] + CCCOC | exchange of groups with methane | 12 | 7 |
| COCCC=[N+]=[N-] + ClCl -> COCC(Cl)C=[N+]=[N-] + Cl | chlorination of a saturated carbon | -125 | -123 |